## Isomers of C15H28N2S, computed (gas phase, 298.15 K, machine-learned potential, ±0.012 eV)

| isomer | relative enthalpy (eV) |
| --- | --- |
| CC(C)N(C1CCCCC1)[C@H]1C[C@H]2NCC[C@@H]2S1 | 0.376 |
| CC(C)N(C1CCCCC1)[C@H]1C[C@@H]2NCC[C@H]2S1 | 0.338 |
| CC(C)N(C1CCCCC1)[C@H]1C[C@H]2NCC[C@H]2S1 | 0.128 |
| CC(C)N(C1CCCCC1)[C@H]1C[C@@H]2NCC[C@@H]2S1 | 0.000 |